# Calculated bonds broken and formed (isolated molecules, 298.15 K, bond dissociation enthalpies in kJ/mol, machine-learned potential, ±2 kJ/mol)

C#CCC=CC=CC=O + chloromethane, CCl → CC=CC=CC=O + chloromethylacetylene, C#CCCl
Broken: C-C in C#CCC=CC=CC=O 381.3, C-Cl in chloromethane, CCl 349.7
Formed: C-C in CC=CC=CC=O 432.7, C-Cl in chloromethylacetylene, C#CCCl 291.3
ΔH = 731.0 - 724.0 = 7.0 kJ/mol

COCC=CC=CC=O + methane, C → CCOC + C=CC=CC=O
Broken: C-C in COCC=CC=CC=O 411.1, C-H in methane, C 438.0
Formed: C-C in CCOC 364.9, C-H in C=CC=CC=O 468.8
ΔH = 849.1 - 833.7 = 15.4 kJ/mol